Geometry, calculated (isolated molecules, Å, at the energy minimum):

O=C(O)Cc1cccnc1 (3-carboxymethylpyridine), C7H7NO2

17
O=C(O)Cc1cccnc1
C -0.254 0.997 -2.051
C -1.179 0.036 -2.446
H -1.756 0.170 -3.352
C -0.716 -1.268 -0.639
H -0.923 -2.182 -0.094
H 1.186 1.515 -0.535
O -0.395 -0.072 2.967
H 2.051 -0.574 0.968
H -0.606 0.657 3.565
N -1.416 -1.083 -1.760
C 0.235 -0.374 -0.154
H 0.742 -1.656 1.486
H -0.104 1.885 -2.647
C 0.978 -0.657 1.128
O 1.092 1.455 2.277
C 0.601 0.363 2.172
C 0.465 0.789 -0.884

Rotational constants (GHz): 3.044, 0.851, 0.742

C#CC[C@@H](CN)CCC=C, C9H15N

25
C#CC[C@@H](CN)CCC=C
C 0.102 0.428 0.555
H 0.581 3.075 2.527
C -0.867 0.096 -0.576
H 2.392 2.284 -2.894
H -0.064 -0.272 1.380
C 1.910 1.060 -1.046
H -0.778 0.863 -1.350
C -1.761 -3.306 -0.255
H 2.195 0.619 0.976
H -0.002 -2.491 0.508
H 0.139 2.555 0.323
H -1.886 0.150 -0.186
H -2.549 -3.264 -0.996
H -1.807 -4.101 0.475
H 1.817 -0.766 -0.039
H 0.188 1.602 3.081
C 1.576 0.282 0.145
H -1.252 1.951 1.217
H -1.404 -1.411 -2.011
C 2.157 1.713 -2.030
C -0.774 -2.411 -0.251
C -0.661 -1.277 -1.223
C -0.171 1.832 1.080
N 0.598 2.091 2.297
H 0.318 -1.302 -1.707

Rotational constants (GHz): 1.684, 0.792, 0.617

NC(=O)CC(=O)OC(=O)CF, C5H6FNO4

17
NC(=O)CC(=O)OC(=O)CF
O 1.047 0.566 -0.998
H -3.691 -0.466 0.960
H -0.388 1.579 1.067
O 2.573 -0.426 -2.305
N -2.726 -0.301 0.739
H -2.099 -1.062 0.549
F 2.171 -0.489 1.156
C 2.595 -1.073 -0.013
H 3.682 -1.055 -0.048
C 2.084 -0.329 -1.228
H -0.851 2.041 -0.547
C -0.886 1.219 0.163
C -2.346 0.974 0.520
C -0.052 0.084 -0.349
O -3.087 1.930 0.635
O -0.259 -1.095 -0.247
H 2.233 -2.098 -0.055

Rotational constants (GHz): 2.459, 0.563, 0.531

OB(O)OCCl, CH4BClO3

10
OB(O)OCCl
B 0.035 0.451 0.772
H 0.520 -1.926 -1.386
H 0.741 -0.156 -1.610
O 0.019 -0.801 0.207
C 0.133 -0.939 -1.169
H -0.358 -0.263 2.530
H 0.269 2.353 0.507
O 0.288 1.541 0.000
Cl -1.468 -0.838 -1.961
O -0.180 0.579 2.109

Rotational constants (GHz): 6.168, 1.517, 1.418

CSCOCOCCF, C5H11FO2S

20
CSCOCOCCF
C -0.328 -0.881 -0.568
H -0.314 -2.726 2.887
O -0.479 -1.186 0.788
C 0.736 -1.571 1.405
H -0.008 1.563 -3.168
H 0.076 3.266 -2.649
H 1.469 -0.762 1.369
S -1.536 2.013 -1.368
F 1.559 -2.292 3.485
H -0.010 -1.037 3.351
O 0.449 0.268 -0.780
H 0.195 -1.682 -1.092
H -0.582 1.330 0.673
H 0.605 2.214 -0.319
C 0.398 -1.905 2.836
H -1.336 -0.743 -0.959
C -0.585 2.424 -2.843
H 1.160 -2.445 0.903
H -1.294 2.696 -3.620
C -0.173 1.455 -0.331

Rotational constants (GHz): 4.386, 0.441, 0.437

O/N=C/N1CCc2c1ccc1n[nH]nc21, C9H9N5O

24
O/N=C/N1CCc2c1ccc1n[nH]nc21
H -1.913 1.729 -1.080
N -3.540 -1.724 1.472
H 4.599 1.848 -2.413
C 0.330 -0.175 0.161
N 1.128 0.836 -0.384
N -2.568 -2.583 1.698
N 2.952 1.533 -1.589
H 1.818 -1.700 0.615
C 2.421 0.685 -0.790
H -1.311 2.328 0.459
C -0.132 -2.313 1.194
O 4.307 1.176 -1.794
C 0.773 -1.432 0.658
C -1.915 -0.662 0.738
H 2.980 -0.155 -0.393
H -4.487 -1.946 1.723
H 0.683 2.853 -0.773
C 0.273 1.869 -0.981
N -3.249 -0.561 0.909
H 0.177 -3.275 1.575
C -0.983 0.230 0.184
H 0.257 1.733 -2.065
C -1.489 -1.921 1.231
C -1.111 1.626 -0.352

Rotational constants (GHz): 1.777, 0.332, 0.282